# Proton affinities, calculated (gas phase, 298.15 K, ±0.02 eV)

## ClC1CCCCO1

ion formed	atom	proton affinity (eV)
ClC1CCCC[OH+]1	O	8.206

## FC(F)(F)C1CCCC(C(F)(F)F)O1

ion formed	atom	proton affinity (eV)
FC(F)(F)C1CCCC(C(F)(F)F)[OH+]1	O	7.766

## FC(F)(F)C1CCCC(C2CC2)O1

ion formed	atom	proton affinity (eV)
FC(F)(F)C1CCCC(C2CC2)[OH+]1	O	8.510

## FC(F)(F)C1CCCC(Cc2ccccc2)O1

ion formed	atom	proton affinity (eV)
FC(F)(F)C1CCCC(Cc2ccccc2)[OH+]1	O	8.656

## FC(F)(F)C1CCCCO1

ion formed	atom	proton affinity (eV)
FC(F)(F)C1CCCC[OH+]1	O	8.152

## FC1CCCC(Br)O1

ion formed	atom	proton affinity (eV)
FC1CCCC(Br)[OH+]1	O	7.960

## FC1CCCC(C(F)(F)F)O1

ion formed	atom	proton affinity (eV)
FC1CCCC(C(F)(F)F)[OH+]1	O	7.818

## FC1CCCC(Cc2ccccc2)O1

ion formed	atom	proton affinity (eV)
FC1CCCC(Cc2ccccc2)[OH+]1	O	8.696

## FC1CCCC(F)O1

ion formed	atom	proton affinity (eV)
FC1CCCC(F)[OH+]1	O	7.803

## FC1CCCC(c2ccccc2)O1

ion formed	atom	proton affinity (eV)
FC1CCCC(c2ccccc2)[OH+]1	O	8.555

## N#CC1CCCC(Br)O1

ion formed	atom	proton affinity (eV)
[NH+]#CC1CCCC(Br)O1	N	8.190
N#CC1CCCC(Br)[OH+]1	O	7.657